# Computed enthalpies of isomers (gas phase, 298.15 K, ±0.03 eV)

## C11H19N

{"isomer": "C1CC[C@@H]2N[C@@H]3CCC[C@@H]3[C@H]2C1", "delta_h_relative_to_the_lowest_isomer_listed_ev": 0.000}
{"isomer": "C1CC[C@@]23NCC[C@@H]2CC[C@H]3C1", "delta_h_relative_to_the_lowest_isomer_listed_ev": 0.013}
{"isomer": "C1C[C@@H]2CCC[C@@]23NCC[C@H]3C1", "delta_h_relative_to_the_lowest_isomer_listed_ev": 0.078}
{"isomer": "C1C[C@@H]2CCC[C@@]23CCN[C@H]3C1", "delta_h_relative_to_the_lowest_isomer_listed_ev": 0.134}
{"isomer": "CC(C)(C)C(C)(C)c1ccc[nH]1", "delta_h_relative_to_the_lowest_isomer_listed_ev": 0.179}
{"isomer": "C1C[C@@H]2CC[C@@H]3CCN[C@@H]3[C@H]2C1", "delta_h_relative_to_the_lowest_isomer_listed_ev": 0.198}
{"isomer": "C1CC[C@@]23CC[C@@H]2CCN[C@@H]3C1", "delta_h_relative_to_the_lowest_isomer_listed_ev": 0.718}
{"isomer": "C=C[C@@]1(C)CC[C@H]2CCN[C@@H]2C1", "delta_h_relative_to_the_lowest_isomer_listed_ev": 0.776}
{"isomer": "C1C[C@@H]2CCNC[C@]23CC[C@@H]3C1", "delta_h_relative_to_the_lowest_isomer_listed_ev": 0.819}
{"isomer": "C=C[C@@H]1C[C@H]2CCCCC[C@@H]2N1", "delta_h_relative_to_the_lowest_isomer_listed_ev": 0.881}
{"isomer": "C1CC[C@@H]2[C@@H](C1)[C@H]1CCCN[C@@H]21", "delta_h_relative_to_the_lowest_isomer_listed_ev": 1.079}
{"isomer": "C1CC[C@@H]2[C@H](C1)[C@@H]1CCNC[C@@H]21", "delta_h_relative_to_the_lowest_isomer_listed_ev": 1.201}

## C17H24F3NO2S

{"isomer": "CC1(C)CC[C@@H]([C@@H](Nc2ccccc2)S(C)(=O)=O)[C@H](C(F)(F)F)C1", "delta_h_relative_to_the_lowest_isomer_listed_ev": 0.000}
{"isomer": "OCC[C@@H]1CCC[C@H]2CCCN([C@@H](O)c3ccc(C(F)(F)F)s3)[C@@H]21", "delta_h_relative_to_the_lowest_isomer_listed_ev": 0.665}